# Computed enthalpies of isomers (gas phase, 298.15 K)

## C6H13BBrNO3 (±0.2 kcal/mol)

isomer: enthalpy above the lowest of these (kcal/mol)
- C[C@@H]1O[C@](C)(B(O)O)NC[C@@H]1Br: 2.5
- C[C@@H]1O[C@](C)(B(O)O)NC[C@H]1Br: 2.4
- C[C@@H]1O[C@@](C)(B(O)O)NC[C@@H]1Br: 0.3
- C[C@@H]1O[C@@](C)(B(O)O)NC[C@H]1Br: 0.0

## C10H11BrFNO (±0.2 kcal/mol)

- CO/C(CBr)=N\Cc1ccc(F)cc1: 3.4
- CO/C(CBr)=N/Cc1ccc(F)cc1: 0.0

## C11H16N2O (±0.6 kcal/mol)

- CCc1ccc(N(C)C/C=N\O)cc1: 65.4
- CCC#C[C@@H]1CNC[C@@H](CO)[C@@H]1C#N: 65.3
- CCOc1ccc2c(c1NN)CCC2: 45.0
- c1nc(N[C@@]23CCCC[C@@H]2CC3)co1: 43.7
- CCOc1cnnc2c1CCCCC2: 43.6
- c1cnnc(OCC2CCCCC2)c1: 42.1
- c1[nH]nc2c1CC[C@@H]1OCCC[C@H]1C2: 27.8
- N#C[C@@H]1CC[C@@H]2C[C@@H](C(N)=O)C[C@H]2C1: 0.0

## C12H12N6O3S (±0.9 kcal/mol)

- C[C@@H](Cc1cncnn1)S(=O)(=O)Nc1ccc2nonc2c1: 67.3
- N#Cc1nc(OCCN)[nH]c1[C@@](O)(C=O)c1cc(S)ncn1: 0.0

## C7H10O2 (±0.4 kcal/mol)

- CCCC#CC(=O)OC: 25.9
- C#CC[C@@H](CC)C(=O)O: 13.0
- C=CCC(=O)CCC=O: 9.7
- CC(C)CC(=C=O)C=O: 6.5
- O=C1CC[C@@H](C2CC2)O1: 0.0

## C5H11NO2Si (±0.19 kcal/mol)

- C/N=C(/[SiH3])CCC(=O)O: 2.6
- C/N=C(\[SiH3])CCC(=O)O: 0.0

## C6H8F3NO2 (±0.2 kcal/mol)

- CC(=O)N[C@@H]1C[C@@H]1OC(F)(F)F: 0.2
- CC(=O)N[C@@H]1C[C@H]1OC(F)(F)F: 0.0

## C8H11F3N2O2 (±0.7 kcal/mol)

- Cc1onc(C(C)C)c1NOC(F)(F)F: 81.6
- C#C[C@@H]1[C@@H](O)N[C@@H](COC(F)(F)F)N1C: 73.3
- CC(C)(COc1cc[nH]n1)OC(F)(F)F: 37.2
- CC[C@@H](CO)c1cnc(O)n1C(F)(F)F: 26.6
- CC(=O)N[C@@H]1CCN(C(F)(F)F)C(=O)C1: 0.0